## Geometry, calculated (gas phase, Å, at the energy minimum)

### N#CCC/C=C/C(=O)O, C6H7NO2

Rotational constants (GHz): 6.199, 0.557, 0.515

16
C6H7NO2
N 3.945 1.852 0.548
C 2.977 1.222 0.496
C 1.741 0.446 0.413
C 0.660 1.208 -0.350
C -0.637 0.480 -0.469
C -0.912 -0.730 0.023
C -2.255 -1.311 -0.182
O -3.168 -0.793 -0.771
O -2.350 -2.531 0.386
H 1.963 -0.500 -0.079
H 1.411 0.220 1.427
H 1.023 1.447 -1.352
H 0.479 2.170 0.134
H -1.430 0.987 -1.006
H -0.199 -1.326 0.574
H -3.248 -2.840 0.210

### N#CCC/C=C\C(=O)O, C6H7NO2

Rotational constants (GHz): 3.805, 0.812, 0.768

16
C6H7NO2
N -1.851 -2.712 -1.512
C -1.302 -2.247 -0.607
C -0.567 -1.645 0.506
C 0.751 -1.008 0.039
C 0.520 0.054 -0.994
C 0.261 1.347 -0.764
C 0.152 1.932 0.585
O 0.057 1.325 1.626
O 0.156 3.278 0.535
H -1.190 -0.887 0.976
H -0.367 -2.419 1.246
H 1.390 -1.782 -0.383
H 1.237 -0.590 0.916
H 0.555 -0.264 -2.028
H 0.127 2.032 -1.588
H 0.070 3.583 1.447

### N#CCC/C=C\C(F)F, C6H7F2N

Rotational constants (GHz): 3.878, 0.741, 0.703

16
C6H7F2N
N 1.878 1.874 2.466
C 0.947 1.733 1.795
C -0.203 1.538 0.912
C 0.221 0.959 -0.447
C 0.920 -0.358 -0.293
C 0.362 -1.553 -0.489
C -1.055 -1.743 -0.926
F -1.918 -1.125 -0.064
F -1.361 -3.063 -0.915
H -0.903 0.859 1.396
H -0.700 2.497 0.778
H -0.674 0.860 -1.058
H 0.885 1.668 -0.942
H 1.948 -0.323 0.046
H 0.925 -2.462 -0.337
H -1.273 -1.361 -1.923

### N#CCC/C=C/[SiH3], C5H9NSi

Rotational constants (GHz): 4.576, 0.851, 0.751

16
C5H9NSi
N -1.658 2.759 1.540
C -0.600 2.307 1.424
C 0.724 1.701 1.282
C 0.657 0.168 1.270
C -0.160 -0.360 0.131
C 0.313 -1.154 -0.838
Si -0.745 -1.785 -2.224
H 1.168 2.065 0.356
H 1.345 2.047 2.107
H 1.673 -0.220 1.208
H 0.229 -0.168 2.217
H -1.203 -0.056 0.115
H 1.362 -1.439 -0.788
H -2.111 -1.256 -2.047
H -0.781 -3.261 -2.222
H -0.212 -1.348 -3.530

### N#CCC/C=C\[SiH3], C5H9NSi

Rotational constants (GHz): 2.868, 1.536, 1.147

16
C5H9NSi
N 2.095 -1.699 0.398
C 1.094 -1.501 0.942
C -0.191 -1.232 1.586
C -1.073 -0.333 0.704
C -0.482 1.036 0.556
C 0.164 1.509 -0.518
Si 0.514 0.665 -2.141
H -0.685 -2.183 1.781
H -0.001 -0.756 2.548
H -1.207 -0.808 -0.265
H -2.053 -0.263 1.178
H -0.567 1.668 1.436
H 0.553 2.520 -0.428
H -0.047 1.491 -3.230
H -0.086 -0.679 -2.210
H 1.971 0.564 -2.338

### N#CCC/C=C/c1ccc(C(F)(F)F)cc1, C12H10F3N

Rotational constants (GHz): 1.432, 0.176, 0.163

26
C12H10F3N
N 2.925 -0.752 4.037
C 3.017 -1.437 3.110
C 3.081 -2.299 1.929
C 1.677 -2.678 1.432
C 0.868 -1.477 1.062
C 0.385 -1.258 -0.166
C -0.399 -0.090 -0.586
C -1.124 -0.155 -1.779
C -1.894 0.916 -2.208
C -1.941 2.077 -1.445
C -2.739 3.248 -1.933
F -3.084 4.070 -0.938
F -3.867 2.862 -2.542
F -2.053 3.980 -2.823
C -1.212 2.167 -0.263
C -0.447 1.092 0.160
H 3.649 -3.192 2.186
H 3.627 -1.768 1.150
H 1.784 -3.339 0.573
H 1.174 -3.240 2.222
H 0.683 -0.762 1.856
H 0.558 -2.007 -0.933
H -1.091 -1.060 -2.370
H -2.459 0.848 -3.126
H -1.244 3.074 0.322
H 0.126 1.181 1.072